Bonds broken and formed (computed, gas phase, 298.15 K, bond dissociation enthalpies in kcal/mol, from a machine-learned potential, ±0.5 kcal/mol)

CCC(C)P(=O)(O)O + O (water) -> CC(O)P(=O)(O)O + CC (ethane)
Broken: C-C in CCC(C)P(=O)(O)O 86.3, O-H in O (water) 118.6
Formed: C-O in CC(O)P(=O)(O)O 90.9, C-H in CC (ethane) 101.0
ΔH = 204.9 - 191.9 = 13.0 kcal/mol